# Binding of pairs of molecules (calculated, gas phase, best geometry found, against the relaxed molecules far apart, from a machine-learned potential, ±0.1 kcal/mol)

pair	interaction energy (kcal/mol)	closest contact
C=CC(=C)SC with methane (C)	-1.5	H···H 2.50 Å
CC(O)(O)CN with acetone (CC(C)=O)	-4.0	H···O 2.04 Å
ClCBr with ammonia (N)	-4.5	H···N 2.34 Å
C=C(C)[C@@H]1CO1 with dimethylamine (CNC)	-4.8	O···H 2.17 Å
methylamine (CN) with acetone (CC(C)=O)	-4.9	H···O 2.72 Å
C#CCCSC with thiophene (c1ccsc1)	-5.1	H···H 2.66 Å
OC/C=C/Cl with methanethiol (CS)	-5.4	H···S 2.47 Å
Cl[C@@H]1CCO1 with tetrahydrofuran (C1CCOC1)	-5.4	H···O 2.46 Å
C/N=C/[N+](=O)[O-] with methylamine (CN)	-5.6	O···H 2.67 Å
FC/C=C/CS with benzonitrile (N#Cc1ccccc1)	-5.8	F···H 2.27 Å
C#C[C@@H](C)Cl with OC=O	-6.4	Cl···H 2.33 Å
2-hydroxypyridine (Oc1ccccn1) with dimethyl sulfone (CS(C)(=O)=O)	-8.7	H···O 1.84 Å

19
C=CC(=C)SC and C, interaction energy -1.5 kcal/mol
C -1.46 -0.96 0.66
C -1.43 -1.30 -0.63
C -0.77 -0.55 -1.70
C -0.97 -0.86 -2.99
S 0.25 0.85 -1.30
C 1.63 0.01 -0.49
H -1.99 -1.56 1.38
H -0.97 -0.05 1.01
H -1.94 -2.20 -0.95
H -1.64 -1.66 -3.26
H -0.49 -0.31 -3.78
H 2.15 -0.62 -1.20
H 2.31 0.80 -0.15
H 1.30 -0.57 0.36
C 0.80 1.80 2.61
H 1.72 2.37 2.70
H 0.10 2.11 3.37
H 0.37 1.96 1.63
H 1.02 0.74 2.74

25
CC(O)(O)CN and CC(C)=O, interaction energy -4.0 kcal/mol
C 2.19 -2.05 -1.18
C 1.24 -1.61 -0.08
O 0.93 -2.69 0.77
O 1.90 -0.59 0.62
C -0.11 -1.13 -0.60
N -0.07 0.11 -1.36
H 3.14 -2.35 -0.74
H 1.77 -2.89 -1.73
H 2.39 -1.23 -1.87
H 1.74 -2.97 1.18
H 1.27 -0.18 1.23
H -0.57 -1.91 -1.20
H -0.74 -0.99 0.28
H 0.61 0.73 -0.94
H 0.25 -0.07 -2.31
C -2.43 1.05 1.11
C -1.09 1.74 1.09
C -1.01 3.04 0.34
O -0.12 1.26 1.64
H -2.42 0.22 1.81
H -3.22 1.76 1.38
H -2.63 0.69 0.10
H -1.31 2.87 -0.69
H -0.00 3.43 0.38
H -1.70 3.76 0.77

9
ClCBr and N, interaction energy -4.5 kcal/mol
Cl -1.69 1.47 0.38
C -1.13 0.43 -0.93
Br -1.78 -1.38 -0.75
H -0.05 0.38 -0.88
H -1.52 0.82 -1.86
N 1.48 -0.32 0.76
H 2.47 -0.27 0.93
H 1.02 0.17 1.52
H 1.21 -1.29 0.83